Bond lengths and angles (computed, isolated molecules, atoms numbered as in the SMILES, hydrogens last):

**O=S(=O)(CN(c1cnoc1)c1cccnn1)C1CCCCCC1**

{"bond": "O1=S2", "length_angstrom": 1.436}
{"bond": "S2=O3", "length_angstrom": 1.441}
{"bond": "S2-C4", "length_angstrom": 1.811}
{"bond": "C4-N5", "length_angstrom": 1.437}
{"bond": "N5-C6", "length_angstrom": 1.407}
{"bond": "C6:C7", "length_angstrom": 1.424}
{"bond": "C7:N8", "length_angstrom": 1.304}
{"bond": "N8:O9", "length_angstrom": 1.395}
{"bond": "O9:C10", "length_angstrom": 1.336}
{"bond": "N5-C11", "length_angstrom": 1.382}
{"bond": "C11:C12", "length_angstrom": 1.410}
{"bond": "C12:C13", "length_angstrom": 1.369}
{"bond": "C13:C14", "length_angstrom": 1.400}
{"bond": "C14:N15", "length_angstrom": 1.322}
{"bond": "N15:N16", "length_angstrom": 1.335}
{"bond": "S2-C17", "length_angstrom": 1.788}
{"bond": "C17-C18", "length_angstrom": 1.528}
{"bond": "C18-C19", "length_angstrom": 1.527}
{"bond": "C19-C20", "length_angstrom": 1.528}
{"bond": "C20-C21", "length_angstrom": 1.531}
{"bond": "C21-C22", "length_angstrom": 1.530}
{"bond": "C22-C23", "length_angstrom": 1.530}
{"bond": "C10:C6", "length_angstrom": 1.359}
{"bond": "N16:C11", "length_angstrom": 1.333}
{"bond": "C23-C17", "length_angstrom": 1.536}

{"angle": "O1-S2-O3", "value_degrees": 119.6}
{"angle": "O1-S2-C4", "value_degrees": 105.6}
{"angle": "O1-S2-C17", "value_degrees": 109.3}
{"angle": "O3-S2-C4", "value_degrees": 106.4}
{"angle": "O3-S2-C17", "value_degrees": 108.1}
{"angle": "C4-S2-C17", "value_degrees": 107.0}
{"angle": "S2-C4-N5", "value_degrees": 114.6}
{"angle": "C4-N5-C6", "value_degrees": 119.1}
{"angle": "C4-N5-C11", "value_degrees": 120.5}
{"angle": "C6-N5-C11", "value_degrees": 120.3}
{"angle": "N5-C6-C7", "value_degrees": 127.2}
{"angle": "N5-C6-C10", "value_degrees": 129.2}
{"angle": "C7-C6-C10", "value_degrees": 103.5}
{"angle": "C6-C7-N8", "value_degrees": 111.8}

**Cc1ccc(CC(=N)c2ccc(C#N)cc2)cc1**

{"bond": "C1-C2", "length_angstrom": 1.502}
{"bond": "C2:C3", "length_angstrom": 1.394}
{"bond": "C3:C4", "length_angstrom": 1.390}
{"bond": "C4:C5", "length_angstrom": 1.394}
{"bond": "C5-C6", "length_angstrom": 1.500}
{"bond": "C6-C7", "length_angstrom": 1.521}
{"bond": "C7=N8", "length_angstrom": 1.275}
{"bond": "C7-C9", "length_angstrom": 1.491}
{"bond": "C9:C10", "length_angstrom": 1.396}
{"bond": "C10:C11", "length_angstrom": 1.389}
{"bond": "C11:C12", "length_angstrom": 1.393}
{"bond": "C12-C13", "length_angstrom": 1.434}
{"bond": "C13#N14", "length_angstrom": 1.158}
{"bond": "C12:C15", "length_angstrom": 1.399}
{"bond": "C15:C16", "length_angstrom": 1.383}
{"bond": "C5:C17", "length_angstrom": 1.394}
{"bond": "C17:C18", "length_angstrom": 1.390}
{"bond": "C18:C2", "length_angstrom": 1.394}
{"bond": "C16:C9", "length_angstrom": 1.399}

{"angle": "C1-C2-C3", "value_degrees": 121.0}
{"angle": "C1-C2-C18", "value_degrees": 120.9}
{"angle": "C3-C2-C18", "value_degrees": 118.1}
{"angle": "C2-C3-C4", "value_degrees": 121.0}
{"angle": "C3-C4-C5", "value_degrees": 120.8}
{"angle": "C4-C5-C6", "value_degrees": 120.8}
{"angle": "C4-C5-C17", "value_degrees": 118.3}
{"angle": "C6-C5-C17", "value_degrees": 120.9}
{"angle": "C5-C6-C7", "value_degrees": 113.9}
{"angle": "C6-C7-N8", "value_degrees": 124.8}
{"angle": "C6-C7-C9", "value_degrees": 117.2}
{"angle": "N8-C7-C9", "value_degrees": 118.0}
{"angle": "C7-C9-C10", "value_degrees": 121.8}
{"angle": "C7-C9-C16", "value_degrees": 119.2}

**Cc1cc(OC(F)(F)F)c(S)o1**

{"bond": "C1-C2", "length_angstrom": 1.481}
{"bond": "C2:C3", "length_angstrom": 1.358}
{"bond": "C3:C4", "length_angstrom": 1.425}
{"bond": "C4-O5", "length_angstrom": 1.378}
{"bond": "O5-C6", "length_angstrom": 1.352}
{"bond": "C6-F7", "length_angstrom": 1.335}
{"bond": "C6-F8", "length_angstrom": 1.329}
{"bond": "C6-F9", "length_angstrom": 1.317}
{"bond": "C4:C10", "length_angstrom": 1.358}
{"bond": "C10-S11", "length_angstrom": 1.731}
{"bond": "C10:O12", "length_angstrom": 1.368}
{"bond": "O12:C2", "length_angstrom": 1.362}

{"angle": "C1-C2-C3", "value_degrees": 133.1}
{"angle": "C1-C2-O12", "value_degrees": 116.4}
{"angle": "C3-C2-O12", "value_degrees": 110.5}
{"angle": "C2-C3-C4", "value_degrees": 105.2}
{"angle": "C3-C4-O5", "value_degrees": 127.1}
{"angle": "C3-C4-C10", "value_degrees": 108.3}
{"angle": "O5-C4-C10", "value_degrees": 124.5}
{"angle": "C4-O5-C6", "value_degrees": 115.6}
{"angle": "O5-C6-F7", "value_degrees": 112.2}
{"angle": "O5-C6-F8", "value_degrees": 112.4}
{"angle": "O5-C6-F9", "value_degrees": 107.6}
{"angle": "F7-C6-F8", "value_degrees": 107.1}
{"angle": "F7-C6-F9", "value_degrees": 108.5}
{"angle": "F8-C6-F9", "value_degrees": 108.9}